## Enthalpies of homolysis (computed, gas phase, 298.15 K, some bonds left out, ±2 kJ/mol)

### c1nc2c(o1)CCCCN2

bond	radicals formed	enthalpy of homolysis (kJ/mol)
C-H	[c]1nc2c(o1)CCCCN2 + hydrogen atom, [H]	495.1
C-H	[CH]1CCNc2ncoc2C1 + hydrogen atom, [H]	416.7
C-H	[CH]1CCc2ocnc2NC1 + hydrogen atom, [H]	415.3
C-H	[CH]1CCCc2ocnc2N1 + hydrogen atom, [H]	378.5
N-H	c1nc2c(o1)CCCC[N]2 + hydrogen atom, [H]	368.4
C-H	[CH]1CCCNc2ncoc21 + hydrogen atom, [H]	344.3

### C=CCC(O)C=COC

bond	radicals formed	enthalpy of homolysis (kJ/mol)
C-H	[CH]=CCC(O)C=COC + hydrogen atom, [H]	466.5
C-H	C=CCC(O)[C]=COC + hydrogen atom, [H]	465.7
C-H	C=CCC(O)C=[C]OC + hydrogen atom, [H]	460.0
C-H	C=[C]CC(O)C=COC + hydrogen atom, [H]	452.0
O-H	C=CCC([O])C=COC + hydrogen atom, [H]	446.4
C-C	vinyl radical, [CH]=C + [CH2]C(O)C=COC	425.6
C-O	[CH]=CC(O)CC=C + methoxy radical, C[O]	424.0
C-H	[CH2]OC=CC(O)CC=C + hydrogen atom, [H]	411.9
C-C	C=CC[CH]O + [CH]=COC	410.0
C-H	C=C[CH]C(O)C=COC + hydrogen atom, [H]	361.3
C-O	C=CC[CH]C=COC + hydroxyl radical, [OH]	348.4
C-H	C=CC[C](O)C=COC + hydrogen atom, [H]	340.2
C-O	C=CCC(O)C=C[O] + methyl radical, [CH3]	255.2
C-C	allyl radical, [CH2]C=C + COC=C[CH]O	234.3

### CC(=O)c1nc(C(N)=O)c[nH]1

bond	radicals formed	enthalpy of homolysis (kJ/mol)
C-H	CC(=O)c1nc(C(N)=O)[c][nH]1 + hydrogen atom, [H]	511.5
N-H	CC(=O)c1nc(C([NH])=O)c[nH]1 + hydrogen atom, [H]	484.4
C-C	CC(=O)c1n[c]c[nH]1 + N[C]=O	459.7
C-C	acetyl radical, C[C]=O + NC(=O)c1c[nH][c]n1	445.6
N-H	CC(=O)C1=NC(C(N)=O)=C[N]1 + hydrogen atom, [H]	432.9
C-N	CC(=O)c1nc([C]=O)c[nH]1 + amino radical, [NH2]	432.4
C-H	[CH2]C(=O)c1nc(C(N)=O)c[nH]1 + hydrogen atom, [H]	400.8
C-C	methyl radical, [CH3] + NC(=O)c1c[nH]c([C]=O)n1	379.0

### ON=Cc1nncc(B(O)O)c1S

bond	radicals formed	enthalpy of homolysis (kJ/mol)
B-O	O[B]c1cnnc(C=NO)c1S + hydroxyl radical, [OH]	619.2
C-B	ON=Cc1nnc[c]c1S + O[B]O	480.4
O-H	[O]B(O)c1cnnc(C=NO)c1S + hydrogen atom, [H]	479.0
C-H	ON=Cc1nn[c]c(B(O)O)c1S + hydrogen atom, [H]	460.4
C-C	[CH]=NO + OB(O)c1cnn[c]c1S	442.9
C-H	ON=[C]c1nncc(B(O)O)c1S + hydrogen atom, [H]	433.7
O-H	[O]N=Cc1nncc(B(O)O)c1S + hydrogen atom, [H]	355.0
C-S	ON=Cc1[c]c(B(O)O)cnn1 + sulfanyl radical, [SH]	348.3
S-H	ON=Cc1nncc(B(O)O)c1[S] + hydrogen atom, [H]	336.8
N-O	hydroxyl radical, [OH] + [N]=Cc1nncc(B(O)O)c1S	261.7

### CSCC=Cc1ccc(C#N)cc1

bond	radicals formed	enthalpy of homolysis (kJ/mol)
C-C	CSCC=Cc1cc[c]cc1 + [C]#N	561.7
C-C	[CH]=CCSC + N#Cc1cc[c]cc1	492.8
C-H	CSCC=Cc1c[c]c(C#N)cc1 + hydrogen atom, [H]	478.6
C-H	CSCC=Cc1[c]cc(C#N)cc1 + hydrogen atom, [H]	471.6
C-H	CSC[C]=Cc1ccc(C#N)cc1 + hydrogen atom, [H]	457.2
C-H	CSCC=[C]c1ccc(C#N)cc1 + hydrogen atom, [H]	431.9
C-C	[CH2]SC + [CH]=Cc1ccc(C#N)cc1	396.1
C-H	[CH2]SCC=Cc1ccc(C#N)cc1 + hydrogen atom, [H]	394.2
C-H	CS[CH]C=Cc1ccc(C#N)cc1 + hydrogen atom, [H]	325.5
C-S	methyl radical, [CH3] + N#Cc1ccc(C=CC[S])cc1	314.2
C-S	C[S] + [CH2]C=Cc1ccc(C#N)cc1	228.7

### CC(=O)C=CCN(C)C

bond	radicals formed	enthalpy of homolysis (kJ/mol)
C-H	CC(=O)[C]=CCN(C)C + hydrogen atom, [H]	459.6
C-H	CC(=O)C=[C]CN(C)C + hydrogen atom, [H]	454.9
C-C	acetyl radical, C[C]=O + [CH]=CCN(C)C	404.3
C-H	[CH2]C(=O)C=CCN(C)C + hydrogen atom, [H]	403.9
C-C	[CH]=CC(C)=O + [CH2]N(C)C	389.8
C-H	[CH2]N(C)CC=CC(C)=O + hydrogen atom, [H]	389.1
C-C	methyl radical, [CH3] + CN(C)CC=C[C]=O	352.9
C-N	C[N]CC=CC(C)=O + methyl radical, [CH3]	330.8
C-H	CC(=O)C=C[CH]N(C)C + hydrogen atom, [H]	304.3
C-N	[CH2]C=CC(C)=O + C[N]C	261.7

### O=C(OCF)C(O)Cl

bond	radicals formed	enthalpy of homolysis (kJ/mol)
C-F	[CH2]OC(=O)C(O)Cl + fluorine atom, [F]	479.9
O-H	[O]C(Cl)C(=O)OCF + hydrogen atom, [H]	465.5
C-H	O=C(O[CH]F)C(O)Cl + hydrogen atom, [H]	428.1
C-O	O=[C]C(O)Cl + [O]CF	401.6
C-O	O=C([CH]Cl)OCF + hydroxyl radical, [OH]	376.5
C-C	O=[C]OCF + O[CH]Cl	363.9
C-H	O=C(OCF)[C](O)Cl + hydrogen atom, [H]	361.0
C-Cl	O=C([CH]O)OCF + chlorine atom, [Cl]	285.6

### CC#CCC(O)NC(C)=O

bond	radicals formed	enthalpy of homolysis (kJ/mol)
C-C	[C]#CC + [CH2]C(O)NC(C)=O	528.9
C-C	methyl radical, [CH3] + [C]#CCC(O)NC(C)=O	526.7
N-H	CC#CCC(O)[N]C(C)=O + hydrogen atom, [H]	462.5
O-H	CC#CCC([O])NC(C)=O + hydrogen atom, [H]	458.5
C-N	CC#CC[CH]O + CC([NH])=O	413.4
C-H	[CH2]C(=O)NC(O)CC#CC + hydrogen atom, [H]	411.9
C-N	CC#CCC([NH])O + acetyl radical, C[C]=O	408.7
C-O	CC#CC[CH]NC(C)=O + hydroxyl radical, [OH]	400.2
C-H	CC#CC[C](O)NC(C)=O + hydrogen atom, [H]	383.9
C-H	[CH2]C#CCC(O)NC(C)=O + hydrogen atom, [H]	381.7
C-H	CC#C[CH]C(O)NC(C)=O + hydrogen atom, [H]	378.1
C-C	CC#CCC(O)N[C]=O + methyl radical, [CH3]	376.3
C-C	[CH2]C#CC + CC(=O)N[CH]O	313.1